A distorted molecule, computed positions (Å), displacements from the relaxed shape (Å), forces (eV/Å, ±0.009) and work on the way back, half of force times distance (eV). Atoms in the order of the SMILES, hydrogens last

N[C@@H](CCl)C(=O)NCC(=O)O:

atom x y z dx dy dz Fx Fy Fz work
N1 -0.125 2.277 0.449 -0.022 0.038 0.064 3.306 -3.246 -2.735 0.186
C2 -0.988 1.264 -0.204 0.019 -0.006 0.011 -0.432 1.295 -0.807 0.012
C3 -1.242 1.414 -1.748 -0.003 -0.017 -0.038 1.945 0.307 2.173 0.047
Cl4 0.294 1.427 -2.650 -0.022 0.052 -0.065 -0.057 -0.092 0.125 0.006
C5 -0.544 -0.129 0.044 0.019 0.032 -0.031 -0.067 -1.084 1.079 0.035
O6 -1.099 -1.101 -0.495 -0.014 0.014 0.008 0.516 0.379 -0.179 0.002
N7 0.381 -0.266 0.995 -0.008 0.033 -0.007 -0.761 -3.756 -1.092 0.055
C8 0.766 -1.638 1.518 -0.035 -0.038 0.021 -0.152 2.053 -3.062 0.068
C9 1.660 -2.345 0.482 -0.036 0.028 -0.049 4.833 -1.741 4.212 0.215
O10 2.791 -2.813 0.822 0.010 -0.038 -0.028 -3.333 1.770 -0.746 0.040
O11 1.209 -2.564 -0.679 0.032 0.035 -0.003 -2.840 0.432 -2.460 0.034
H12 0.665 2.527 -0.226 0.011 0.084 0.031 -1.235 -0.651 1.228 0.015
H13 -0.543 3.105 0.617 0.039 -0.002 0.041 -2.154 2.950 0.670 0.031
H14 -1.954 1.361 0.304 0.030 -0.004 0.035 -0.098 -0.187 -0.287 0.006
H15 -1.673 2.344 -1.861 0.019 -0.049 0.069 -0.904 1.989 -0.608 0.078
H16 -1.857 0.674 -2.130 -0.006 0.053 -0.039 -0.937 -1.523 -0.546 0.027
H17 0.691 0.527 1.427 -0.060 -0.027 0.028 1.009 2.304 1.225 0.044
H18 -0.127 -2.204 1.617 -0.038 -0.005 -0.076 -0.829 -0.487 0.373 -0.003
H19 1.241 -1.406 2.411 -0.114 0.057 -0.007 1.046 -0.371 1.513 0.075
H20 0.259 -2.202 -0.745 -0.019 0.012 -0.015 1.144 -0.338 -0.075 0.012

Sum of the work: 0.986 eV. Energy above the relaxed shape: 0.994 eV